**Effects of one substituent (calculated, isolated molecules, 298.15 K, from a machine-learned potential, ±2 kJ/mol)**

Bond dissociation enthalpy

substituent      molecule                   product                            bond dissociation enthalpy (kJ/mol)
4-cyanophenyl    CC(=O)CC(CO)c1ccc(C#N)cc1  CC(=O)C[CH]c1ccc(C#N)cc1 + [CH2]O  311
4-pyridyl        CC(=O)CC(CO)c1ccncc1       CC(=O)C[CH]c1ccncc1 + [CH2]O       316
acetamido        CC(=O)CC(CO)NC(C)=O        CC(=O)C[CH]NC(C)=O + [CH2]O        341
methoxycarbonyl  COC(=O)C(CO)CC(C)=O        COC(=O)[CH]CC(C)=O + [CH2]O        347
methoxy          COC(CO)CC(C)=O             CO[CH]CC(C)=O + [CH2]O             350
hydroxy          CC(=O)CC(O)CO              CC(=O)C[CH]O + [CH2]O              358
2-oxopropyl      CC(=O)CC(CO)CC(C)=O        CC(=O)C[CH]CC(C)=O + [CH2]O        361
nitro            CC(=O)CC(CO)[N+](=O)[O-]   CC(=O)C[CH][N+](=O)[O-] + [CH2]O   364
H                CC(=O)CCCO                 [CH2]CC(C)=O + [CH2]O              368

substituent      molecule                 product                         bond dissociation enthalpy (kJ/mol)
isopropenyl      C=C(C)C(N)(C#N)CO        C=C(C)[C](C#N)CO + [NH2]        289
ethynyl          C#CC(N)(C#N)CO           C#C[C](C#N)CO + [NH2]           296
4-chlorophenyl   N#CC(N)(CO)c1ccc(Cl)cc1  N#C[C](CO)c1ccc(Cl)cc1 + [NH2]  302
2-oxopropyl      CC(=O)CC(N)(C#N)CO       CC(=O)C[C](C#N)CO + [NH2]       332
methyl           CC(N)(C#N)CO             C[C](C#N)CO + [NH2]             336
H                N#CC(N)CO                N#C[CH]CO + [NH2]               338
bromo            N#CC(N)(Br)CO            N#C[C](Br)CO + [NH2]            343
trifluoromethyl  N#CC(N)(CO)C(F)(F)F      N#C[C](CO)C(F)(F)F + [NH2]      347

Condensation of the acid with methylamine with CN

substituent    molecule                         product                               reaction enthalpy (kJ/mol)
nitro          CS(=O)(=O)N(C(=O)O)[N+](=O)[O-]  CNC(=O)N([N+](=O)[O-])S(C)(=O)=O + O  -50
H              CS(=O)(=O)NC(=O)O                CNC(=O)NS(C)(=O)=O + O                -42
acetamido      CC(=O)NN(C(=O)O)S(C)(=O)=O       CNC(=O)N(NC(C)=O)S(C)(=O)=O + O       -42
aminomethyl    CS(=O)(=O)N(CN)C(=O)O            CNC(=O)N(CN)S(C)(=O)=O + O            -41
amino          CS(=O)(=O)N(N)C(=O)O             CNC(=O)N(N)S(C)(=O)=O + O             -40
4-aminophenyl  CS(=O)(=O)N(C(=O)O)c1ccc(N)cc1   CNC(=O)N(c1ccc(N)cc1)S(C)(=O)=O + O   -37